# Heats of reaction, calculated (isolated molecules, 298.15 K, ±3 kJ/mol)

reaction: type, ΔH (kJ/mol)
- CC(=O)C=CCN(C)C + C=CC=C (1,3-butadiene) = CC(=O)C1CC=CCC1CN(C)C: Diels-Alder reaction with 1,3-butadiene, -162.2
- CC(=O)C=CCN(C)C + Cl (hydrogen chloride) = CC(=O)C(Cl)CCN(C)C: addition of hydrogen chloride to the C=C bond, -57.7
- CC(=O)C=CCN(C)C + ClCl (chlorine) = CC(=O)C=CCN(C)CCl + Cl (hydrogen chloride): chlorination of a saturated carbon, -142.3
- CC(=O)C=CCN(C)C + Br (hydrogen bromide) = CC(=O)C(Br)CCN(C)C: addition of hydrogen bromide to the C=C bond, -64.6